**Bond dissociation enthalpies (calculated, gas phase, 298.15 K, some bonds left out, ±2 kJ/mol)**

COc1nnnc(OC(F)(F)F)c1C(OC)B(O)O

bond	radicals formed	bond dissociation enthalpy (kJ/mol)
C-O	COc1nnnc(OC(F)(F)F)c1[CH]B(O)O + methoxy radical (C[O])	302.0
C-O	methyl radical ([CH3]) + COC(B(O)O)c1c([O])nnnc1OC(F)(F)F	329.8
C-O	COc1nnnc(OC(F)(F)F)c1C([O])B(O)O + methyl radical ([CH3])	344.3
C-H	CO[C](B(O)O)c1c(OC)nnnc1OC(F)(F)F + hydrogen atom ([H])	358.5
C-B	CO[CH]c1c(OC)nnnc1OC(F)(F)F + O[B]O	361.4
C-O	COc1nnnc([O])c1C(OC)B(O)O + F[C](F)F	375.1
C-C	COc1[c]c(OC(F)(F)F)nnn1 + CO[CH]B(O)O	392.6
C-H	[CH2]OC(B(O)O)c1c(OC)nnnc1OC(F)(F)F + hydrogen atom ([H])	406.5
C-H	[CH2]Oc1nnnc(OC(F)(F)F)c1C(OC)B(O)O + hydrogen atom ([H])	418.3
C-O	methoxy radical (C[O]) + COC(B(O)O)c1[c]nnnc1OC(F)(F)F	447.9
C-O	COc1nnn[c]c1C(OC)B(O)O + [O]C(F)(F)F	458.8
O-H	COc1nnnc(OC(F)(F)F)c1C(OC)B([O])O + hydrogen atom ([H])	488.4
C-F	COc1nnnc(O[C](F)F)c1C(OC)B(O)O + fluorine atom ([F])	528.6
B-O	COc1nnnc(OC(F)(F)F)c1C([B]O)OC + hydroxyl radical ([OH])	633.5

CC(C)(C)c1cccc(C(=O)NCO)c1

bond	radicals formed	bond dissociation enthalpy (kJ/mol)
C-C	methyl radical ([CH3]) + C[C](C)c1cccc(C(=O)NCO)c1	318.0
C-H	CC(C)(C)c1cccc(C(=O)N[CH]O)c1 + hydrogen atom ([H])	387.6
C-O	[CH2]NC(=O)c1cccc(C(C)(C)C)c1 + hydroxyl radical ([OH])	388.3
C-N	CC(C)(C)c1cccc(C([NH])=O)c1 + [CH2]O	405.1
C-N	CC(C)(C)c1cccc([C]=O)c1 + [NH]CO	408.4
C-C	tert-butyl radical (C[C](C)C) + O=C(NCO)c1c[c]ccc1	414.3
C-H	[CH2]C(C)(C)c1cccc(C(=O)NCO)c1 + hydrogen atom ([H])	428.5
C-C	CC(C)(C)c1c[c]ccc1 + O=[C]NCO	431.0
N-H	CC(C)(C)c1cccc(C(=O)[N]CO)c1 + hydrogen atom ([H])	449.0
O-H	CC(C)(C)c1cccc(C(=O)NC[O])c1 + hydrogen atom ([H])	451.8
C-H	CC(C)(C)c1[c]c(C(=O)NCO)ccc1 + hydrogen atom ([H])	459.7
C-H	CC(C)(C)c1cc[c]c(C(=O)NCO)c1 + hydrogen atom ([H])	466.4
C-H	CC(C)(C)c1[c]ccc(C(=O)NCO)c1 + hydrogen atom ([H])	466.8
C-H	CC(C)(C)c1c[c]cc(C(=O)NCO)c1 + hydrogen atom ([H])	471.1

Cc1ccc2ccc(C(C)(C)C)nc2c1

bond	radicals formed	bond dissociation enthalpy (kJ/mol)
C-C	C[C](C)c1ccc2ccc(C)cc2n1 + methyl radical ([CH3])	316.2
C-H	[CH2]c1ccc2ccc(C(C)(C)C)nc2c1 + hydrogen atom ([H])	372.9
C-C	Cc1ccc2cc[c]nc2c1 + tert-butyl radical (C[C](C)C)	396.1
C-H	[CH2]C(C)(C)c1ccc2ccc(C)cc2n1 + hydrogen atom ([H])	426.4
C-C	methyl radical ([CH3]) + CC(C)(C)c1ccc2cc[c]cc2n1	433.5
C-H	Cc1ccc2c[c]c(C(C)(C)C)nc2c1 + hydrogen atom ([H])	467.2
C-H	Cc1ccc2[c]cc(C(C)(C)C)nc2c1 + hydrogen atom ([H])	468.5
C-H	Cc1c[c]c2ccc(C(C)(C)C)nc2c1 + hydrogen atom ([H])	471.1
C-H	Cc1[c]cc2ccc(C(C)(C)C)nc2c1 + hydrogen atom ([H])	471.9
C-H	Cc1[c]c2nc(C(C)(C)C)ccc2cc1 + hydrogen atom ([H])	480.2

Nc1ccc(C2C(=O)NC2Br)cc1

bond	radicals formed	bond dissociation enthalpy (kJ/mol)
C-Br	Nc1ccc(C2[CH]NC2=O)cc1 + bromine atom ([Br])	295.3
C-H	Nc1ccc([C]2C(=O)NC2Br)cc1 + hydrogen atom ([H])	348.9
N-H	[NH]c1ccc(C2C(=O)NC2Br)cc1 + hydrogen atom ([H])	382.5
C-H	Nc1ccc(C2[C](Br)NC2=O)cc1 + hydrogen atom ([H])	409.4
C-N	amino radical ([NH2]) + O=C1NC(Br)C1c1cc[c]cc1	438.6
C-C	Nc1cc[c]cc1 + O=C1[CH]C(Br)N1	439.0
C-H	Nc1c[c]c(C2C(=O)NC2Br)cc1 + hydrogen atom ([H])	471.8
C-H	Nc1[c]cc(C2C(=O)NC2Br)cc1 + hydrogen atom ([H])	474.6

COC(=N)CCl

bond	radicals formed	bond dissociation enthalpy (kJ/mol)
C-Cl	[CH2]C(=N)OC + chlorine atom ([Cl])	322.4
C-O	methyl radical ([CH3]) + N=C([O])CCl	338.1
C-C	CO[C]=N + [CH2]Cl	383.6
C-H	COC(=N)[CH]Cl + hydrogen atom ([H])	384.2
C-H	[CH2]OC(=N)CCl + hydrogen atom ([H])	416.5
C-O	methoxy radical (C[O]) + N=[C]CCl	421.5
N-H	COC(=[N])CCl + hydrogen atom ([H])	422.3

COC(=O)CC(=O)c1cccc(C#N)c1

bond	radicals formed	bond dissociation enthalpy (kJ/mol)
C-C	[CH2]C(=O)OC + N#Cc1cccc([C]=O)c1	331.5
C-C	CO[C]=O + [CH2]C(=O)c1cccc(C#N)c1	359.2
C-O	methyl radical ([CH3]) + N#Cc1cccc(C(=O)CC([O])=O)c1	374.5
C-H	COC(=O)[CH]C(=O)c1cccc(C#N)c1 + hydrogen atom ([H])	396.6
C-C	COC(=O)C[C]=O + N#Cc1c[c]ccc1	411.0
C-H	[CH2]OC(=O)CC(=O)c1cccc(C#N)c1 + hydrogen atom ([H])	417.6
C-O	methoxy radical (C[O]) + N#Cc1cccc(C(=O)C[C]=O)c1	421.3
C-H	COC(=O)CC(=O)c1[c]ccc(C#N)c1 + hydrogen atom ([H])	471.4
C-H	COC(=O)CC(=O)c1[c]c(C#N)ccc1 + hydrogen atom ([H])	474.6
C-H	COC(=O)CC(=O)c1c[c]cc(C#N)c1 + hydrogen atom ([H])	474.9
C-H	COC(=O)CC(=O)c1cc[c]c(C#N)c1 + hydrogen atom ([H])	480.0
C-C	COC(=O)CC(=O)c1c[c]ccc1 + [C]#N	554.0

CC(=C[SiH3])C1CC1

bond	radicals formed	bond dissociation enthalpy (kJ/mol)
C-H	[CH2]C(=C[SiH3])C1CC1 + hydrogen atom ([H])	365.4
Si-H	CC(=C[SiH2])C1CC1 + hydrogen atom ([H])	374.2
C-H	CC(=C[SiH3])[C]1CC1 + hydrogen atom ([H])	394.5
C-C	methyl radical ([CH3]) + [SiH3]C=[C]C1CC1	399.6
C-Si	[CH]=C(C)C1CC1 + [SiH3]	408.1
C-H	CC(=[C][SiH3])C1CC1 + hydrogen atom ([H])	430.1
C-C	C[C]=C[SiH3] + [CH]1CC1	439.8
C-H	CC(=C[SiH3])C1[CH]C1 + hydrogen atom ([H])	456.9

O=[N+]([O-])c1ccc(CCBr)cc1

bond	radicals formed	bond dissociation enthalpy (kJ/mol)
C-Br	[CH2]Cc1ccc([N+](=O)[O-])cc1 + bromine atom ([Br])	297.2
C-N	O=[N+][O-] + BrCCc1cc[c]cc1	307.9
C-C	[CH2]c1ccc([N+](=O)[O-])cc1 + [CH2]Br	321.3
C-H	O=[N+]([O-])c1ccc([CH]CBr)cc1 + hydrogen atom ([H])	361.7
C-H	O=[N+]([O-])c1ccc(C[CH]Br)cc1 + hydrogen atom ([H])	414.3
C-C	O=[N+]([O-])c1cc[c]cc1 + [CH2]CBr	423.5
C-H	O=[N+]([O-])c1c[c]c(CCBr)cc1 + hydrogen atom ([H])	473.5
C-H	O=[N+]([O-])c1[c]cc(CCBr)cc1 + hydrogen atom ([H])	483.6